Calculated reaction energies (isolated molecules, 298.15 K, ±0.6 kcal/mol)

reaction: ΔH (kcal/mol); ΔG (kcal/mol)
3-mercaptopyridine (Sc1cccnc1) + chlorine (ClCl) ⇌ Sc1cnccc1Cl + hydrogen chloride (Cl): -29.1; -28.5
3-mercaptopyridine (Sc1cccnc1) + chlorine (ClCl) ⇌ Sc1cccnc1Cl + hydrogen chloride (Cl): -30.8; -30.1
Sc1ncccc1Cl + nitric acid (O[N+](=O)[O-]) ⇌ O=[N+]([O-])c1ccnc(S)c1Cl + water (O): -21.3; -20.0
Sc1ncccc1Cl + nitric acid (O[N+](=O)[O-]) ⇌ O=[N+]([O-])c1ccc(Cl)c(S)n1 + water (O): -27.5; -26.1